**Calculated enthalpies of homolysis (isolated molecules, 298.15 K, ±0.5 kcal/mol)**

O=S1(=O)CCC=C1c1ccco1:

bond: radicals formed | enthalpy of homolysis (kcal/mol)
- C-C: O=S1(=O)[C]=CCC1 + [c]1ccco1 | 132.8
- C-H: O=S1(=O)CCC=C1c1[c]cco1 + hydrogen atom, [H] | 121.5
- C-H: O=S1(=O)CCC=C1c1c[c]co1 + hydrogen atom, [H] | 120.3
- C-H: O=S1(=O)CCC=C1c1cc[c]o1 + hydrogen atom, [H] | 120.0
- C-H: O=S1(=O)CC[C]=C1c1ccco1 + hydrogen atom, [H] | 113.2
- C-H: O=S1(=O)[CH]CC=C1c1ccco1 + hydrogen atom, [H] | 99.5
- C-H: O=S1(=O)C[CH]C=C1c1ccco1 + hydrogen atom, [H] | 79.9

O=S1(=O)CCC=C1c1cccs1:

- C-C: O=S1(=O)[C]=CCC1 + [c]1cccs1 | 129.1
- C-H: O=S1(=O)CCC=C1c1cc[c]s1 + hydrogen atom, [H] | 117.7
- C-H: O=S1(=O)CCC=C1c1[c]ccs1 + hydrogen atom, [H] | 117.0
- C-H: O=S1(=O)CCC=C1c1c[c]cs1 + hydrogen atom, [H] | 115.9
- C-H: O=S1(=O)CC[C]=C1c1cccs1 + hydrogen atom, [H] | 112.1
- C-H: O=S1(=O)[CH]CC=C1c1cccs1 + hydrogen atom, [H] | 99.5
- C-H: O=S1(=O)C[CH]C=C1c1cccs1 + hydrogen atom, [H] | 80.0

O=S1(=O)CCC=C1c1ccncc1:

- C-C: O=S1(=O)[C]=CCC1 + [c]1ccncc1 | 122.1
- C-H: O=S1(=O)CCC=C1c1[c]cncc1 + hydrogen atom, [H] | 113.0
- C-H: O=S1(=O)CC[C]=C1c1ccncc1 + hydrogen atom, [H] | 111.6
- C-H: O=S1(=O)CCC=C1c1c[c]ncc1 + hydrogen atom, [H] | 107.5
- C-H: O=S1(=O)[CH]CC=C1c1ccncc1 + hydrogen atom, [H] | 99.4
- C-H: O=S1(=O)C[CH]C=C1c1ccncc1 + hydrogen atom, [H] | 81.9

O=[N+]([O-])C1=CCCS1(=O)=O:

- C-H: O=[N+]([O-])C1=[C]CCS1(=O)=O + hydrogen atom, [H] | 114.9
- C-H: O=[N+]([O-])C1=CC[CH]S1(=O)=O + hydrogen atom, [H] | 99.5
- C-H: O=[N+]([O-])C1=C[CH]CS1(=O)=O + hydrogen atom, [H] | 84.1
- C-N: O=[N+][O-] + O=S1(=O)[C]=CCC1 | 68.0